Reaction thermochemistry, computed (isolated molecules, 298.15 K, ±0.5 kcal/mol)

reaction: type; heat of reaction (kcal/mol); ΔG (kcal/mol)
CC(=O)NCC(C)C(Cl)C(F)(F)F + Cl ⇌ CC(=O)NCC(C)CC(F)(F)F + ClCl: reverse of the chlorination of a saturated carbon; 25.5; 24.8
CC(C)CC(F)(F)F + CNC(C)=O ⇌ CC(=O)NCC(C)CC(F)(F)F + C: reverse of the exchange of groups with methane; -5.5; -1.9
CC(=O)NCC(CCl)CC(F)(F)F + Cl ⇌ CC(=O)NCC(C)CC(F)(F)F + ClCl: reverse of the chlorination of a saturated carbon; 28.4; 28.0
CC(=O)O + CC(CN)CC(F)(F)F ⇌ CC(=O)NCC(C)CC(F)(F)F + O: reverse of the hydrolysis of the C(=O)-N bond; -6.1; -4.4
CC(F)(F)F + CCBr ⇌ CC(Br)C(F)(F)F + C: reverse of the exchange of groups with methane; 1.4; 3.0
CC(Cl)(Br)C(F)(F)F + Cl ⇌ CC(Br)C(F)(F)F + ClCl: reverse of the chlorination of a saturated carbon; 23.5; 22.5
CC(N)C(F)(F)F + Br ⇌ CC(Br)C(F)(F)F + N: reverse of the exchange of bromine for amino; 0.4; -0.2
C=CC(F)(F)F + Br ⇌ CC(Br)C(F)(F)F: reverse of the loss of hydrogen bromide; -17.6; -6.7
CN=C(C=CC(N)=O)CN(C)C + O ⇌ CN(C)CC(=O)C=CC(N)=O + CN: reverse of the imine formation with methylamine; 2.3; 0.8
CN(C)CC(=O)C=CC(=O)O + N ⇌ CN(C)CC(=O)C=CC(N)=O + O: reverse of the hydrolysis of the C(=O)-N bond; -1.6; -2.3
CN(C)CC(O)C=CC(N)=O ⇌ CN(C)CC(=O)C=CC(N)=O + [H][H]: reverse of the hydrogenation of the C=O bond; 17.7; 8.4
CN(C)C(Cl)C(=O)C=CC(N)=O + Cl ⇌ CN(C)CC(=O)C=CC(N)=O + ClCl: reverse of the chlorination of a saturated carbon; 32.1; 31.2
C#N + CC(C)(O)[SiH3] ⇌ CC(O)([SiH3])C#N + C: reverse of the exchange of groups with methane; -6.2; -6.0
C=C([SiH3])C#N + O ⇌ CC(O)([SiH3])C#N: reverse of the loss of water; -4.7; 6.4
N#CC(O)([SiH3])CCl + Cl ⇌ CC(O)([SiH3])C#N + ClCl: reverse of the chlorination of a saturated carbon; 27.5; 26.8
CC(O)([SiH3])C(N)=O ⇌ CC(O)([SiH3])C#N + O: reverse of the addition of water to the C≡N bond; 22.9; 11.5
NC(Br)C(Br)C=C[SiH3] ⇌ NC=CC=C[SiH3] + BrBr: reverse of the addition of bromine to the C=C bond; 22.9; 11.5
NC(Cl)CC=C[SiH3] ⇌ NC=CC=C[SiH3] + Cl: reverse of the addition of hydrogen chloride to the C=C bond; 10.5; -0.1
NCC(Br)C=C[SiH3] ⇌ NC=CC=C[SiH3] + Br: reverse of the addition of hydrogen bromide to the C=C bond; 7.5; -3.0